Geometry and vibrations (calculated, isolated molecules, Å, at the energy minimum)

CC(=O)c1ccc2cc[nH]c2c1, C10H9NO

Vibrational wavenumbers, cm⁻¹: 54, 102, 176, 181, 238, 274, 328, 376, 408, 426, 502, 546, 569, 604, 615, 654, 724, 736, 776, 792, 826, 878, 910, 911, 922, 966, 990, 1046, 1074, 1089, 1117, 1154, 1222, 1240, 1288, 1317, 1355, 1386, 1393, 1443, 1478, 1488, 1488, 1538, 1546, 1614, 1666, 1737, 3047, 3119, 3165, 3188, 3200, 3209, 3253, 3271, 3692
Zero-point energy: 438.5 kJ/mol
Entropy at 298.15 K (vibrations below 60 cm^-1 counted as 60): 406.4 J/(mol K)
Rotational constants (GHz): 2.571, 0.594, 0.484

21
CC(=O)c1ccc2cc[nH]c2c1
H 1.2837 1.8324 -0.9447
C 0.6180 1.0334 -0.6524
C -2.9115 -1.8698 -0.7923
H -2.1253 -2.5900 1.0383
C 2.9676 1.7460 1.0059
H 3.4057 1.5344 0.0307
H -0.6372 1.2864 -2.3703
H 2.4309 2.6913 0.9278
H 3.7528 1.8315 1.7499
H 0.2331 -1.2405 1.8557
C -0.4621 0.7319 -1.4590
H -2.9997 -0.5916 -2.5549
H -3.7559 -2.5329 -0.8594
C -1.0620 -1.0025 0.1246
C 2.0304 0.6383 1.4191
C 0.0227 -0.7075 0.9389
C -1.3266 -0.3030 -1.0763
C -2.5093 -0.8759 -1.6410
N -2.0442 -1.9524 0.2700
O 2.2218 0.0183 2.4481
C 0.8670 0.3221 0.5415

CC(C)(C)c1c[nH]c2cc(C(F)(F)F)ccc12, C13H14F3N

Vibrational wavenumbers, cm⁻¹: 14, 51, 76, 111, 128, 185, 214, 225, 238, 244, 274, 305, 309, 345, 351, 364, 372, 401, 418, 435, 481, 510, 554, 561, 588, 613, 651, 676, 694, 768, 780, 803, 824, 831, 847, 887, 933, 945, 954, 961, 969, 1032, 1054, 1058, 1079, 1122, 1158, 1171, 1200, 1206, 1247, 1249, 1254, 1289, 1324, 1359, 1364, 1389, 1399, 1400, 1428, 1435, 1485, 1491, 1492, 1499, 1509, 1510, 1525, 1552, 1591, 1618, 1678, 3027, 3030, 3034, 3103, 3105, 3106, 3110, 3120, 3124, 3195, 3210, 3211, 3264, 3692
Zero-point energy: 648.3 kJ/mol
Entropy at 298.15 K (vibrations below 60 cm^-1 counted as 60): 514.8 J/(mol K)
Rotational constants (GHz): 1.187, 0.228, 0.207

31
CC(C)(C)c1c[nH]c2cc(C(F)(F)F)ccc12
H -2.9662 1.0717 2.1372
F 4.6730 0.8920 -2.3056
H -0.5749 1.0261 2.9185
C -1.0446 0.2417 0.3355
H 1.2173 1.7066 -3.2217
C 0.1926 0.9403 -1.4719
H 1.4833 -1.2669 0.7849
F 3.9500 -0.7824 -3.4392
H -0.8783 -0.5428 3.6788
H -1.7899 -2.4522 2.3391
C -1.4937 -0.4367 1.6052
C 0.2296 0.1122 -0.3277
N -1.0370 1.5412 -1.5081
F 3.3997 1.2201 -4.0114
C 3.5996 0.4200 -2.9582
C 1.2647 1.0664 -2.3532
H -3.2273 -0.5049 2.8837
H -0.4886 -2.3209 1.1534
C -2.9125 -0.0045 1.9677
H -3.6202 -0.2686 1.1809
H -2.7726 1.4871 -0.2757
C 2.4734 -0.5019 -0.9382
C 1.4038 -0.6178 -0.0745
H 0.4690 -0.3457 2.5566
H 3.3812 -1.0580 -0.7529
C -1.7724 1.1196 -0.4236
C 2.4006 0.3348 -2.0671
H -2.1667 -2.2502 0.6221
C -0.5599 -0.0520 2.7578
C -1.4808 -1.9574 1.4170
H -1.3523 2.1831 -2.2093

CC(C)(C)c1c[nH]c2cc(C(N)=O)ccc12, C13H16N2O

Vibrational wavenumbers, cm⁻¹: 54, 55, 80, 119, 139, 194, 217, 234, 252, 264, 286, 309, 313, 346, 371, 378, 382, 386, 433, 461, 482, 523, 541, 562, 599, 624, 643, 654, 754, 755, 785, 804, 825, 833, 847, 912, 943, 945, 954, 960, 964, 1031, 1054, 1057, 1097, 1108, 1126, 1164, 1209, 1246, 1247, 1261, 1293, 1327, 1359, 1366, 1391, 1399, 1400, 1428, 1432, 1485, 1489, 1491, 1496, 1508, 1510, 1525, 1541, 1589, 1607, 1626, 1671, 1750, 3027, 3030, 3034, 3103, 3104, 3106, 3110, 3120, 3123, 3185, 3200, 3205, 3262, 3599, 3694, 3731
Zero-point energy: 706.4 kJ/mol
Entropy at 298.15 K (vibrations below 60 cm^-1 counted as 60): 505.9 J/(mol K)
Rotational constants (GHz): 1.335, 0.280, 0.244

32
CC(C)(C)c1c[nH]c2cc(C(N)=O)ccc12
O 1.9171 4.9038 -0.3481
H 0.9198 -0.3464 1.7284
C -1.5082 -2.1999 1.2087
H 2.3808 5.3544 2.0111
C -1.6411 -3.1591 -1.0773
C -1.1760 -0.4477 -1.9259
C 1.7547 4.1068 0.5583
C -0.8082 -2.2745 -0.1524
H -1.7650 -0.9754 -2.6553
C 0.0376 0.2341 -0.1668
C 0.4680 2.5638 -0.8476
C -0.0931 1.3123 -1.0735
N 2.1183 4.3994 1.8439
H -1.0987 1.4179 -2.9311
H -2.5077 -1.7784 1.1018
H 0.3774 3.3832 -1.5471
C -0.6647 -0.8903 -0.7341
H 1.2167 -2.3205 0.6633
H 1.9168 1.8360 2.1426
H -1.1704 -3.2609 -2.0559
H -1.7370 -4.1557 -0.6457
H -1.5991 -3.1985 1.6392
N -0.8368 0.8690 -2.1355
H 1.7053 3.8945 2.6047
H -0.9559 -1.5772 1.9107
H 1.0705 -3.0042 -0.9533
H -2.6444 -2.7539 -1.2146
H 0.4793 -3.9102 0.4467
C 0.7722 0.4477 1.0110
C 1.1726 2.7509 0.3309
C 1.3243 1.6922 1.2497
C 0.5750 -2.9134 0.0132

CC(C)(C)c1c[nH]c2cc(C=O)ccc12, C13H15NO

Vibrational wavenumbers, cm⁻¹: 55, 73, 129, 130, 176, 189, 217, 242, 254, 295, 302, 312, 318, 346, 380, 387, 435, 457, 475, 495, 559, 614, 621, 653, 662, 774, 777, 824, 828, 832, 853, 900, 945, 952, 960, 966, 979, 1019, 1030, 1054, 1057, 1121, 1150, 1163, 1210, 1247, 1248, 1268, 1297, 1326, 1356, 1387, 1399, 1400, 1419, 1428, 1441, 1485, 1487, 1491, 1495, 1508, 1510, 1525, 1542, 1589, 1607, 1666, 1746, 2927, 3027, 3031, 3034, 3103, 3105, 3106, 3111, 3121, 3124, 3173, 3193, 3206, 3262, 3693
Zero-point energy: 659.5 kJ/mol
Entropy at 298.15 K (vibrations below 60 cm^-1 counted as 60): 481.3 J/(mol K)
Rotational constants (GHz): 1.510, 0.337, 0.293

30
CC(C)(C)c1c[nH]c2cc(C=O)ccc12
C -0.2654 0.6671 2.6030
H 0.2194 -2.6022 1.5788
N -1.7586 -0.1905 -1.6461
C -0.6310 -0.6271 1.8685
C -1.9218 -1.1770 2.4713
H 3.2856 1.9132 -3.7584
C 0.1749 0.7215 -2.9328
C -1.9558 -0.5508 -0.3341
C -0.8141 -0.3499 0.3974
H -0.1232 0.4670 3.6662
H -2.2133 -2.1135 1.9943
H -2.9119 -0.9290 -0.0173
C 0.4793 -1.6641 2.0693
H -1.7780 -1.3724 3.5341
H 0.6532 1.1044 2.2150
C 1.4986 1.1171 -2.7929
H -0.3046 0.7842 -3.9004
H 2.0228 0.5326 0.5217
C 2.2398 1.6196 -3.9622
C 0.1587 0.1721 -0.5288
C 2.1502 1.0452 -1.5475
C 1.4990 0.5791 -0.4217
H 1.4273 -1.3222 1.6572
H -1.0594 1.4060 2.4952
H 0.6221 -1.8589 3.1333
C -0.4719 0.2566 -1.7973
H -2.7411 -0.4641 2.3687
H 3.1830 1.3636 -1.4813
O 1.7795 1.7206 -5.0789
H -2.4435 -0.2483 -2.3745

CC(C)(C)c1c[nH]c2cc(Cl)ccc12, C12H14ClN

Vibrational wavenumbers, cm⁻¹: 59, 80, 130, 149, 217, 232, 239, 258, 289, 293, 309, 326, 339, 381, 385, 421, 430, 475, 509, 569, 611, 616, 652, 728, 767, 797, 814, 821, 846, 857, 926, 945, 953, 959, 962, 1031, 1054, 1058, 1091, 1120, 1152, 1206, 1246, 1247, 1258, 1294, 1321, 1354, 1365, 1399, 1400, 1425, 1428, 1485, 1489, 1491, 1496, 1508, 1510, 1519, 1526, 1591, 1613, 1665, 3027, 3030, 3034, 3103, 3104, 3106, 3110, 3120, 3123, 3199, 3206, 3216, 3264, 3695
Zero-point energy: 610.2 kJ/mol
Entropy at 298.15 K (vibrations below 60 cm^-1 counted as 60): 468.1 J/(mol K)
Rotational constants (GHz): 1.510, 0.326, 0.284

28
CC(C)(C)c1c[nH]c2cc(Cl)ccc12
H -0.6488 2.7326 0.1808
C -1.4017 -1.0110 -0.9252
C 0.6113 -1.9113 -2.7102
C -1.0880 1.9988 0.8566
H -1.4299 -0.5656 1.8579
C -0.0778 -0.5806 -0.7480
H -2.1890 -0.6844 -0.2617
H 1.5183 2.5578 1.4525
N 2.0995 -0.4989 -1.2870
C 0.5911 0.2837 0.1961
C -0.6511 0.0261 2.3365
H 0.1021 -0.6612 2.7217
H -1.0973 0.5566 3.1793
H 1.3671 -2.2609 -3.3980
H -2.7232 -2.2073 -2.1196
H 0.6031 2.3465 2.9453
H -1.8822 1.4822 0.3198
C -0.7050 -2.3038 -2.8409
C 0.9010 -1.0476 -1.6543
C -1.7103 -1.8669 -1.9660
H -1.5369 2.5301 1.6976
Cl -1.1386 -3.3744 -4.1350
H 2.7402 0.8165 0.2626
H 2.9771 -0.6563 -1.7427
C -0.0189 1.0233 1.3597
C 1.9074 0.2970 -0.1775
C 1.0516 1.8179 2.1038
H 1.8290 1.1610 2.4956

CC(C)(C)c1ccc2c(C(F)(F)F)c[nH]c2c1, C13H14F3N

Vibrational wavenumbers, cm⁻¹: 28, 46, 56, 93, 130, 194, 211, 225, 250, 252, 274, 308, 336, 353, 366, 378, 393, 406, 436, 437, 478, 501, 523, 564, 576, 636, 655, 674, 709, 763, 777, 802, 830, 841, 853, 872, 945, 946, 956, 961, 974, 1011, 1048, 1054, 1102, 1126, 1154, 1164, 1175, 1214, 1241, 1246, 1258, 1289, 1323, 1342, 1376, 1397, 1400, 1405, 1430, 1448, 1487, 1489, 1491, 1498, 1510, 1513, 1525, 1546, 1605, 1627, 1679, 3028, 3029, 3034, 3104, 3104, 3108, 3111, 3117, 3120, 3185, 3202, 3204, 3273, 3690
Zero-point energy: 648.9 kJ/mol
Entropy at 298.15 K (vibrations below 60 cm^-1 counted as 60): 515.4 J/(mol K)
Rotational constants (GHz): 1.176, 0.230, 0.208

31
CC(C)(C)c1ccc2c(C(F)(F)F)c[nH]c2c1
H 3.7609 -1.2914 -1.4653
H -0.7860 -0.6219 -1.9145
C 1.9125 -0.1687 -1.3839
C -3.6455 -0.1329 1.0068
H 0.8505 0.1060 -3.2664
H 2.4171 -2.1790 -0.7331
H 1.0413 -1.5887 -2.7871
H 2.4188 -0.6837 -3.4080
C -0.5857 -0.3162 -0.8982
C -0.1337 0.4796 1.7829
C 0.7028 -0.0505 -0.4624
H 2.9626 1.5344 -0.5120
H 3.2422 -0.9148 0.1778
C 2.6106 1.1923 -1.4841
C -2.7359 0.2349 1.9578
C 2.8913 -1.2006 -0.8127
H 0.0577 0.7843 2.8021
F -2.6692 1.8377 3.6649
H 1.9298 1.9456 -1.8809
C -3.0518 0.5879 3.3566
H -4.7134 -0.2317 1.0841
F -4.3661 0.5056 3.6022
F -2.4335 -0.2164 4.2366
C -1.6352 -0.1805 0.0132
H 3.4726 1.1221 -2.1495
C -1.4388 0.2124 1.3471
C 1.5224 -0.6102 -2.7922
H -3.4232 -0.6698 -1.0209
C 0.9028 0.3456 0.8830
N -2.9861 -0.3842 -0.1661
H 1.9081 0.5527 1.2221